Calculated reaction energies (isolated molecules, 298.15 K, machine-learned potential, ±0.8 kcal/mol)

{"reaction": "CC(C)c1cccc(CCCCBr)c1 -> C=CCCc1cccc(C(C)C)c1 + hydrogen bromide, Br", "delta_h_kcal_per_mol": 17.5}
{"reaction": "CC(C)c1cccc(CCC(Br)CBr)c1 -> C=CCCc1cccc(C(C)C)c1 + bromine, BrBr", "delta_h_kcal_per_mol": 31.3}
{"reaction": "C=CCCc1cc(CC)ccc1Cl + hydrogen chloride, Cl -> C=CCCc1cccc(CC)c1 + chlorine, ClCl", "delta_h_kcal_per_mol": 30.3}
{"reaction": "CCc1cccc(CCC(C)O)c1 -> C=CCCc1cccc(CC)c1 + water, O", "delta_h_kcal_per_mol": 13.1}
{"reaction": "NCc1cccc(CCCCO)c1 -> C=CCCc1cccc(CN)c1 + water, O", "delta_h_kcal_per_mol": 8.0}
{"reaction": "1-butene, C=CCC + Cc1cccc(CN)c1 -> C=CCCc1cccc(CN)c1 + methane, C", "delta_h_kcal_per_mol": -3.1}
{"reaction": "BrCCCCc1cccc(Cc2ccccc2)c1 -> C=CCCc1cccc(Cc2ccccc2)c1 + hydrogen bromide, Br", "delta_h_kcal_per_mol": 17.6}
{"reaction": "CC(O)CCc1cccc(Cc2ccccc2)c1 -> C=CCCc1cccc(Cc2ccccc2)c1 + water, O", "delta_h_kcal_per_mol": 12.2}
{"reaction": "C=Cc1cccc(CCC(=O)OC)c1Cl + hydrogen chloride, Cl -> C=Cc1cccc(CCC(=O)OC)c1 + chlorine, ClCl", "delta_h_kcal_per_mol": 29.0}
{"reaction": "COC(=O)CCc1cccc(CCO)c1 -> C=Cc1cccc(CCC(=O)OC)c1 + water, O", "delta_h_kcal_per_mol": 7.5}
{"reaction": "CC(Cl)c1cccc(CCC(C)(C)C)c1 -> C=Cc1cccc(CCC(C)(C)C)c1 + hydrogen chloride, Cl", "delta_h_kcal_per_mol": 14.4}
{"reaction": "C=Cc1ccc(Cl)c(CCC(C)(C)C)c1 + hydrogen chloride, Cl -> C=Cc1cccc(CCC(C)(C)C)c1 + chlorine, ClCl", "delta_h_kcal_per_mol": 30.3}